Bond dissociation enthalpy by substituent, calculated (gas phase, 298.15 K, from a machine-learned potential, ±2 kJ/mol)

substituent: molecule; product; bond dissociation enthalpy (kJ/mol)
bromo: CC(C)(Br)CN; [CH2]C(C)(Br)CN + [H]; 416.0
methylthio: CSC(C)(C)CN; [CH2]C(C)(CN)SC + [H]; 420.2
methylsulfonyl: CC(C)(CN)S(C)(=O)=O; [CH2]C(C)(CN)S(C)(=O)=O + [H]; 422.9
acetyl: CC(=O)C(C)(C)CN; [CH2]C(C)(CN)C(C)=O + [H]; 423.5
chloro: CC(C)(Cl)CN; [CH2]C(C)(Cl)CN + [H]; 424.0
formyl: CC(C)(C=O)CN; [CH2]C(C)(C=O)CN + [H]; 424.1
H: CC(C)CN; [CH2]C(C)CN + [H]; 424.9
hydroxymethyl: CC(C)(CN)CO; [CH2]C(C)(CN)CO + [H]; 425.1
methoxy: COC(C)(C)CN; [CH2]C(C)(CN)OC + [H]; 425.4
aminomethyl: CC(C)(CN)CN; [CH2]C(C)(CN)CN + [H]; 425.5
cyclopropyl: CC(C)(CN)C1CC1; [CH2]C(C)(CN)C1CC1 + [H]; 425.6
amino: CC(C)(N)CN; [CH2]C(C)(N)CN + [H]; 425.9
dimethylamino: CN(C)C(C)(C)CN; [CH2]C(C)(CN)N(C)C + [H]; 426.0
phenyl: CC(C)(CN)c1ccccc1; [CH2]C(C)(CN)c1ccccc1 + [H]; 426.1
methyl: CC(C)(C)CN; [CH2]C(C)(C)CN + [H]; 426.4
tert-butyl: CC(C)(C)C(C)(C)CN; [CH2]C(C)(CN)C(C)(C)C + [H]; 426.4
vinyl: C=CC(C)(C)CN; [CH2]C(C)(C=C)CN + [H]; 428.0
acetoxy: CC(=O)OC(C)(C)CN; [CH2]C(C)(CN)OC(C)=O + [H]; 429.3
ethynyl: C#CC(C)(C)CN; C#CC([CH2])(C)CN + [H]; 431.5
fluoro: CC(C)(F)CN; [CH2]C(C)(F)CN + [H]; 431.6

vinyl: C=CC(Cl)CC[N+](=O)[O-]; C=C[CH]Cl + [CH2]C[N+](=O)[O-]; 317.3
2-thienyl: O=[N+]([O-])CCC(Cl)c1cccs1; [CH2]C[N+](=O)[O-] + Cl[CH]c1cccs1; 317.6
nitro: O=[N+]([O-])CCC(Cl)[N+](=O)[O-]; [CH2]C[N+](=O)[O-] + O=[N+]([O-])[CH]Cl; 357.8
cyclopropyl: O=[N+]([O-])CCC(Cl)C1CC1; [CH2]C[N+](=O)[O-] + Cl[CH]C1CC1; 368.8
methyl: CC(Cl)CC[N+](=O)[O-]; C[CH]Cl + [CH2]C[N+](=O)[O-]; 374.7
H: O=[N+]([O-])CCCCl; [CH2]C[N+](=O)[O-] + [CH2]Cl; 375.7
phenoxy: O=[N+]([O-])CCC(Cl)Oc1ccccc1; [CH2]C[N+](=O)[O-] + Cl[CH]Oc1ccccc1; 377.3
trifluoromethoxy: O=[N+]([O-])CCC(Cl)OC(F)(F)F; [CH2]C[N+](=O)[O-] + FC(F)(F)O[CH]Cl; 385.3

methylsulfonyl: CS(=O)(=O)CCC(Cl)CF; [CH2]CS(C)(=O)=O + FC[CH]Cl; 368.1
H: CCC(Cl)CF; [CH2]C + FC[CH]Cl; 372.3
dimethylamino: CN(C)CCC(Cl)CF; [CH2]CN(C)C + FC[CH]Cl; 372.8
trifluoromethyl: FCC(Cl)CCC(F)(F)F; FC[CH]Cl + [CH2]CC(F)(F)F; 374.2
ethynyl: C#CCCC(Cl)CF; C#CC[CH2] + FC[CH]Cl; 375.6
phenyl: FCC(Cl)CCc1ccccc1; FC[CH]Cl + [CH2]Cc1ccccc1; 379.1
2-furyl: FCC(Cl)CCc1ccco1; FC[CH]Cl + [CH2]Cc1ccco1; 380.2